# Geometry, calculated (isolated molecules, Å, at the energy minimum)

40
C13H20N4O2S
H -1.58 -0.48 1.29
H 1.77 -2.03 -2.61
H -1.75 -1.90 -0.87
C -1.73 0.53 3.02
C 1.75 1.66 -1.38
N 2.80 0.75 -1.19
H -0.50 3.11 1.44
H 0.44 0.89 2.98
C -1.27 -2.85 -1.10
N 0.67 3.21 -2.32
H -0.13 -3.64 -2.75
H -0.48 2.24 3.65
H -1.91 1.34 -0.13
H 0.44 3.86 -3.05
C 0.71 2.03 -0.49
C 2.56 -0.45 -0.86
H -2.06 -3.54 -1.42
H -0.84 3.61 -0.87
C 1.24 -1.16 -0.71
C 1.16 -1.64 0.74
C 1.19 -2.31 -1.73
H 1.38 -0.81 1.41
C -0.58 2.02 1.48
C 0.02 3.04 -1.14
S -0.69 -3.49 0.47
H 1.88 -2.45 0.91
O 0.52 1.47 0.73
C -0.21 -2.70 -2.20
H -0.58 -1.95 -2.91
H 0.43 -0.45 -0.89
N -2.18 0.24 1.66
C -0.49 1.45 2.90
H -1.51 -0.40 3.55
H -2.71 2.21 1.19
H -2.53 1.05 3.56
C -1.92 1.49 0.95
N 1.72 2.40 -2.48
H 1.68 -3.19 -1.29
O -0.14 -2.07 1.15
H 3.44 -1.08 -0.71
SMILES: C(=N/c1n[nH]cc1O[C@@H]1CCNC1)/[C@H]1CCCSOC1

40
C13H20N4O2S
H 0.58 0.01 1.08
H 1.65 0.20 3.04
H -2.59 1.30 -1.98
N 1.47 -3.00 -2.89
O -3.61 0.35 1.67
H -1.71 3.06 -0.77
H -3.63 3.23 0.79
H -1.66 -0.27 1.39
H -3.59 -0.75 -0.91
C 2.15 0.68 2.20
H -3.87 1.53 -0.81
N 1.20 0.81 1.08
C -1.95 2.21 -0.12
H -2.07 3.58 1.56
C -2.66 -0.48 1.00
H 1.44 0.47 -1.00
C 0.47 -1.98 -1.33
H 4.28 0.47 1.72
C -2.70 -0.25 -0.51
H 3.88 -0.49 -0.44
N 0.26 -2.53 -2.52
C -1.53 -0.88 -1.20
C 1.82 -2.12 -0.93
C 3.37 -0.13 1.68
H 3.45 -3.11 -2.10
H -1.00 1.77 0.18
C 3.02 -0.44 0.23
O 2.36 -1.72 0.25
S -2.94 1.64 2.45
H -2.91 -1.51 1.23
C -2.67 2.79 1.09
H 2.46 1.67 2.52
H 2.60 1.60 -0.28
C 2.44 -2.78 -1.96
H 1.55 -3.51 -3.74
C 2.04 0.67 -0.11
C -2.83 1.23 -0.91
N -0.54 -1.38 -0.57
H 3.54 -1.05 2.23
H -1.56 -0.88 -2.29
SMILES: C(=N\c1n[nH]cc1O[C@@H]1CCNC1)/[C@@H]1CCCSOC1

40
C13H20N4O2S
C -2.17 -2.30 1.33
C -0.19 -0.74 -1.52
C 1.24 2.51 -1.15
H -4.04 -3.26 0.77
C 2.10 2.54 1.07
O 1.07 2.91 0.13
C 2.37 1.04 1.10
H 2.29 0.59 0.11
H 2.25 2.78 3.20
H -3.01 -4.25 1.80
C -1.05 -1.80 -0.91
H -1.19 -2.63 1.69
C -3.00 -3.53 0.97
N 0.98 1.30 -3.04
S -2.43 -4.47 -0.44
H 0.65 -0.22 1.65
H 0.92 3.71 2.49
N 1.76 2.37 -3.26
H 1.85 -0.02 2.93
H -2.30 -1.77 -2.67
H 2.07 2.56 -4.19
H -0.36 -2.54 -0.47
C 1.95 3.13 -2.16
H -0.22 1.77 2.05
H -1.55 -0.38 0.61
H 2.99 3.14 0.87
C -1.98 -1.30 0.20
N -0.15 0.46 -1.08
C 1.34 0.48 2.11
H 3.39 0.88 1.45
H -2.66 -1.80 2.17
H -2.95 -1.02 -0.23
H -1.07 -3.04 -2.68
N 0.59 1.63 2.65
H 2.53 4.03 -2.17
C 1.47 2.78 2.44
O -2.82 -3.39 -1.64
C 0.66 1.37 -1.75
C -1.78 -2.50 -2.05
H 0.42 -1.04 -2.38
SMILES: C(=N\c1n[nH]cc1O[C@@H]1CCNC1)/[C@H]1CCCSOC1

22
C7H10N4S
C -0.03 -2.29 -0.27
N -1.26 3.82 2.00
N -0.88 1.09 -0.02
H 0.78 -2.35 0.46
S 1.45 -2.66 -2.46
H 2.16 -0.71 -1.22
H 0.51 -4.29 -0.96
C 0.03 0.20 -0.00
N 0.24 2.26 1.83
C -0.77 2.11 0.93
H -0.86 -0.83 -1.61
H 1.22 -0.26 -2.65
C 0.17 -3.34 -1.35
C 1.28 -0.96 -1.82
H 0.43 3.82 3.29
H -1.79 4.63 2.28
C 0.01 -0.94 -0.97
H -0.98 -2.44 0.26
H -0.75 -3.49 -1.92
H 0.85 0.23 0.72
N -1.71 3.04 0.99
C -0.11 3.35 2.48
SMILES: C(=N\c1nc[nH]n1)/[C@@H]1CCSC1

20
C8H7N5
H -2.63 2.61 -2.06
C -1.79 -0.21 -0.96
H -0.86 1.31 -3.41
C 0.34 -0.94 0.90
N -1.89 -1.33 -0.13
H 3.78 0.49 1.72
C 2.79 0.10 1.48
C 0.53 0.44 0.80
H -0.29 1.09 0.52
H 1.95 2.03 1.05
N -2.58 0.89 -0.80
H -1.05 -2.57 1.19
C -0.93 -1.64 0.64
C 1.43 -1.71 1.33
C -2.23 1.64 -1.82
H 1.31 -2.78 1.44
C 1.77 0.97 1.10
N -1.30 1.02 -2.56
N -1.00 -0.19 -2.02
N 2.64 -1.22 1.60
SMILES: C(=N/c1nc[nH]n1)/c1cccnc1

20
C8H7N5
N 1.35 -3.25 2.58
C 0.83 -2.30 3.38
C -0.47 1.49 -3.12
H -0.37 0.57 1.36
H -0.27 1.23 -4.15
H 0.32 -0.33 -2.26
C -0.43 1.02 -0.78
H 1.76 -4.13 2.83
N 0.40 -1.29 2.66
C -0.12 0.18 0.38
C 0.70 -1.69 1.38
H -1.26 2.60 0.42
H 0.78 -2.39 4.45
C -1.07 2.71 -2.81
H -1.34 3.40 -3.60
N 0.44 -0.96 0.23
C -0.14 0.63 -2.09
N -1.35 3.11 -1.57
C -1.03 2.27 -0.58
N 1.28 -2.87 1.29
SMILES: C(=N\c1nc[nH]n1)/c1cccnc1